# Proton affinities, computed (gas phase, 298.15 K, ±0.02 eV)

## CSC1CCCCC1C(=O)O

ion formed: atom, proton affinity (eV)
C[SH+]C1CCCCC1C(=O)O: S, 9.088
CSC1CCCCC1C(O)=[OH+]: O, 9.042

## CSC1CCCCC1C(C)=O

CSC1CCCCC1C(C)=[OH+]: O, 9.175
C[SH+]C1CCCCC1C(C)=O: S, 9.175